Conformers, calculated (gas phase, atoms numbered as in the SMILES, hydrogens last, ±0.4 kJ/mol)

O=C(c1cnncn1)[C@H]1C[C@H]2CCNC[C@H]2C1

conformer  shape                                                                        relative energy (kJ/mol)
1          O1-C2-C3-C4 4°; O1-C2-C9-C10 -106°; C10 on C11 equatorial; C17 on C16 axial  0.00
2          O1-C2-C3-C4 -1°; O1-C2-C9-C10 -13°; C10 on C11 equatorial; C17 on C16 axial  1.85
3          O1-C2-C3-C4 1°; O1-C2-C9-C10 117°; C10 on C11 equatorial; C17 on C16 axial   12.77
4          O1-C2-C3-C4 31°; O1-C2-C9-C10 -141°                                          14.01
5          O1-C2-C3-C4 -2°; O1-C2-C9-C10 -14°                                           18.46

C=CCC(C)(C)C#N

conformer  shape                               relative energy (kJ/mol)
1          C1-C2-C3-C4 119°; C2-C3-C4-C5 178°  0.00
2          C1-C2-C3-C4 108°; C2-C3-C4-C5 179°  3.36
3          C1-C2-C3-C4 15°; C2-C3-C4-C5 -178°  11.01
4          C1-C2-C3-C4 0°; C2-C3-C4-C5 -64°    19.31

O=[N+]([O-])C/C=N/C[N+](=O)[O-]

conformer  shape                                                                      relative energy (kJ/mol)
1          O1-N2-C4-C5 50°; N2-C4-C5-N6 131°; C5-N6-C7-N8 -1°; N6-C7-N8-O9 -88°       0.00
2          O1-N2-C4-C5 -143°; N2-C4-C5-N6 131°; C5-N6-C7-N8 -110°; N6-C7-N8-O9 -135°  2.05
3          O1-N2-C4-C5 147°; N2-C4-C5-N6 -134°; C5-N6-C7-N8 -125°; N6-C7-N8-O9 -146°  4.25

O=[N+]([O-])C/C=N\C[N+](=O)[O-]

conformer  shape                                                                     relative energy (kJ/mol)
1          O1-N2-C4-C5 115°; N2-C4-C5-N6 -137°; C5-N6-C7-N8 -76°; N6-C7-N8-O9 -144°  0.00
2          O1-N2-C4-C5 -94°; N2-C4-C5-N6 112°; C5-N6-C7-N8 176°; N6-C7-N8-O9 92°     10.66

CNc1nnc[nH]1

conformer  shape              relative energy (kJ/mol)
1          C1-N2-C3-N4 -6°    0.00
2          C1-N2-C3-N4 -137°  2.86

C/C(=N/C1N[C@@H]2CCCCC[C@H]2N1)c1nnco1

conformer  shape                                                                     relative energy (kJ/mol)
1          C2-N3-C4-N5 -79°; C1-C2-C14-N15 -169°                                     0.00
2          C2-N3-C4-N5 164°; C1-C2-C14-N15 35°                                       3.64
3          C2-N3-C4-N5 -83°; C1-C2-C14-N15 -166°                                     6.58
4          C2-N3-C4-N5 86°; C1-C2-C14-N15 -3°                                        8.95
5          C2-N3-C4-N5 -180°; C1-C2-C14-N15 -172°; hydrogen bond N13-H···N15 2.28 Å  11.48